Computed conformers of COC(=O)[C@@H](O)CCCl (gas phase, atoms numbered as in the SMILES, hydrogens last, ±0.4 kJ/mol)

conformer,shape,relative energy (kJ/mol)
1,C1-O2-C3-O4 0°; O2-C3-C5-O6 178°; C3-C5-O6-H14 0°; C3-C5-C7-C8 -178°; C5-C7-C8-Cl9 -67°; hydrogen bond O6-H···O4 2.04 Å,0.00
2,C1-O2-C3-O4 -6°; O2-C3-C5-O6 180°; C3-C5-O6-H14 -4°; C3-C5-C7-C8 -69°; C5-C7-C8-Cl9 71°; hydrogen bond O6-H···O4 2.03 Å,0.57
3,C1-O2-C3-O4 0°; O2-C3-C5-O6 176°; C3-C5-O6-H14 2°; C3-C5-C7-C8 -180°; C5-C7-C8-Cl9 179°; hydrogen bond O6-H···O4 2.04 Å,2.84
4,C1-O2-C3-O4 0°; O2-C3-C5-O6 -178°; C3-C5-O6-H14 -8°; C3-C5-C7-C8 -59°; C5-C7-C8-Cl9 -180°; hydrogen bond O6-H···O4 2.06 Å,3.57
5,C1-O2-C3-O4 1°; O2-C3-C5-O6 175°; C3-C5-O6-H14 2°; C3-C5-C7-C8 75°; C5-C7-C8-Cl9 62°; hydrogen bond O6-H···O4 2.03 Å,7.50